Heats of reaction (calculated, isolated molecules, 298.15 K, ±2 to 5 kJ/mol):

reaction: type; ΔH (kJ/mol)
O=C(C=CCF)CO + C#N → N#CC(O)(C=CCF)CO: addition of hydrogen cyanide to the carbonyl group; -30.1
O=C(C=CCF)CO + C → CC(=O)C=CCF + CO: exchange of groups with methane; 29.0
O=C(C=CCF)CO + Cl → O=C(CO)CC(Cl)CF: addition of hydrogen chloride to the C=C bond; -57.2
O=C(C=CCF)CO + ClCl → O=C(C=CCF)C(O)Cl + Cl: chlorination of a saturated carbon; -130.4
O=C(C=CCF)CO + [H][H] → OCC(O)C=CCF: hydrogenation of the C=O bond; -51.3
O=C(C=CCF)CO + CN → CN=C(C=CCF)CO + O: imine formation with methylamine; 19.1
O=C(C=CCF)CO → O=CC(=O)C=CCF + [H][H]: loss of hydrogen from the alcohol; 101.4
O=C(C=CCF)CO + [H][H] → O=C(CO)CCCF: hydrogenation of the C=C bond; -122.4
CC1COC(Cl)C1 + ClCl → CC1(Cl)COC(Cl)C1 + Cl: chlorination of a saturated carbon; -126.8
CC1COC(Cl)C1 → CC1C=COC1 + Cl: loss of hydrogen chloride; 69.8
CC1COC(Cl)C1 + ClCl → CC1CC(Cl)OC1Cl + Cl: chlorination of a saturated carbon; -135.7
CC1COC(Cl)C1 + O → CC1COC(O)C1 + Cl: exchange of chlorine for hydroxyl; 2.5
COC(=O)c1cc(NN)ncc1Nc1nnco1 + ClCl → COC(=O)c1cc(NN)nc(Cl)c1Nc1nnco1 + Cl: chlorination of the aromatic ring; -107.3
COC(=O)c1cc(NN)ncc1Nc1nnco1 + ClCl → NNc1cc(C(=O)OCCl)c(Nc2nnco2)cn1 + Cl: chlorination of a saturated carbon; -113.8
COC(=O)c1cc(NN)ncc1Nc1nnco1 + O → CO + NNc1cc(C(=O)O)c(Nc2nnco2)cn1: hydrolysis of the C(=O)-O bond; 22.5
COC(=O)c1cc(NN)ncc1Nc1nnco1 + O[N+](=O)[O-] → COC(=O)c1cc(NN)ncc1Nc1nnc([N+](=O)[O-])o1 + O: nitration of the aromatic ring with nitric acid; -73.1
COC(=O)c1cc(NN)ncc1Nc1nnco1 + ClCl → COC(=O)c1c(Nc2nnco2)cnc(NN)c1Cl + Cl: chlorination of the aromatic ring; -97.4
COC(=O)c1cc(NN)ncc1Nc1nnco1 + C → COC=O + Cc1cc(NN)ncc1Nc1nnco1: exchange of groups with methane; 44.0
COC(=O)c1cc(NN)ncc1Nc1nnco1 + O[N+](=O)[O-] → COC(=O)c1cc(NN)nc([N+](=O)[O-])c1Nc1nnco1 + O: nitration of the aromatic ring with nitric acid; -97.3
CCC1CC(Cc2ccccc2)CCC1=O + O → CCC1CC(Cc2ccccc2)CCC1(O)O: hydration of the carbonyl group; -21.7
CCC1CC(Cc2ccccc2)CCC1=O + C#N → CCC1CC(Cc2ccccc2)CCC1(O)C#N: addition of hydrogen cyanide to the carbonyl group; -54.1
CCC1CC(Cc2ccccc2)CCC1=O + ClCl → CCC1CC(Cc2cccc(Cl)c2)CCC1=O + Cl: chlorination of the aromatic ring; -124.1
CCC1CC(Cc2ccccc2)CCC1=O + CN → CCC1CC(Cc2ccccc2)CCC1=NC + O: imine formation with methylamine; 1.4
CCC1CC(Cc2ccccc2)CCC1=O + ClCl → CCC1CC(Cc2ccc(Cl)cc2)CCC1=O + Cl: chlorination of the aromatic ring; -123.0
CCC1CC(Cc2ccccc2)CCC1=O + O[N+](=O)[O-] → CCC1CC(Cc2ccc([N+](=O)[O-])cc2)CCC1=O + O: nitration of the aromatic ring with nitric acid; -128.5
CCC1CC(Cc2ccccc2)CCC1=O + [H][H] → CCC1CC(Cc2ccccc2)CCC1O: hydrogenation of the C=O bond; -60.6
CCC1CC(Cc2ccccc2)CCC1=O + ClCl → CCC1CC(Cc2ccccc2)C(Cl)CC1=O + Cl: chlorination of a saturated carbon; -131.0
CN(C)CNC(=O)NCCl + O → CN(C)CNC(=O)O + NCCl: hydrolysis of the C(=O)-N bond; 8.0
CN(C)CNC(=O)NCCl + ClCl → CN(C)C(Cl)NC(=O)NCCl + Cl: chlorination of a saturated carbon; -131.9
CN(C)CNC(=O)NCCl + ClCl → CN(C)CNC(=O)NC(Cl)Cl + Cl: chlorination of a saturated carbon; -112.0
CN(C)CNC(=O)NCCl + O → CN(C)CN + O=C(O)NCCl: hydrolysis of the C(=O)-N bond; 25.1
CN(C)CNC(=O)NCCl + O → CN(C)CNC(=O)NCO + Cl: exchange of chlorine for hydroxyl; 2.1
C#CC1CCC1C(N)=O + [H][H] → C#CCCCCC(N)=O: opening of the four-membered ring with hydrogen; -133.6
C#CC1CCC1C(N)=O + C → C#CC1CCC1C + NC=O: exchange of groups with methane; 34.7
C#CC1CCC1C(N)=O + O → C#CC1CCC1C(=O)O + N: hydrolysis of the C(=O)-N bond; 6.7
C#CC1CCC1C(N)=O + [H][H] → C=CC1CCC1C(N)=O: hydrogenation of the C#C bond to C=C; -170.9
C#CC1CCC1C(N)=O + C → C#C + CC1CCC1C(N)=O: exchange of groups with methane; 29.6
C#CC1CCC1C(N)=O + [H][H] → C#CCC(CC)C(N)=O: opening of the four-membered ring with hydrogen; -138.3
C#CC1CCC1C(N)=O + ClCl → C#CC1(Cl)CCC1C(N)=O + Cl: chlorination of a saturated carbon; -119.9
C#CC1CCC1C(N)=O + ClCl → C#CC1CC(Cl)C1C(N)=O + Cl: chlorination of a saturated carbon; -130.8
CC(C)(C)CC(C)(C)C(=O)O + ClCl → CC(C)(C)C(Cl)C(C)(C)C(=O)O + Cl: chlorination of a saturated carbon; -117.4
CC(C)(C)CC(C)(C)C(=O)O + C → CC + CC(CC(C)(C)C)C(=O)O: exchange of groups with methane; 5.9
CC(C)(C)CC(C)(C)C(=O)O + ClCl → CC(C)(C)CC(C)(CCl)C(=O)O + Cl: chlorination of a saturated carbon; -115.1
CC(C)(C)CC(C)(C)C(=O)O + CN → CNC(=O)C(C)(C)CC(C)(C)C + O: condensation of the acid with methylamine; -26.4
CC(C)(C)CC(C)(C)C(=O)O + CO → COC(=O)C(C)(C)CC(C)(C)C + O: esterification with methanol; -21.6
CC(C)(C)CC(C)(C)C(=O)O + C → CC(=O)O + CC(C)CC(C)(C)C: exchange of groups with methane; 10.7
CC(C)(C)CC(C)(C)C(=O)O → CC(C)CC(C)(C)C + O=C=O: loss of carbon dioxide; -27.3
CC(=O)NC1C(=O)NC1c1ccc(Cl)cc1 + ClCl → O=C(CCl)NC1C(=O)NC1c1ccc(Cl)cc1 + Cl: chlorination of a saturated carbon; -110.2
CC(=O)NC1C(=O)NC1c1ccc(Cl)cc1 + ClCl → CC(=O)NC1C(=O)NC1(Cl)c1ccc(Cl)cc1 + Cl: chlorination of a saturated carbon; -125.6
CC(=O)NC1C(=O)NC1c1ccc(Cl)cc1 + C → CC + O=CNC1C(=O)NC1c1ccc(Cl)cc1: exchange of groups with methane; 40.8
CC(=O)NC1C(=O)NC1c1ccc(Cl)cc1 + O[N+](=O)[O-] → CC(=O)NC1C(=O)NC1c1ccc(Cl)c([N+](=O)[O-])c1 + O: nitration of the aromatic ring with nitric acid; -96.7
CC(=O)NC1C(=O)NC1c1ccc(Cl)cc1 + O[N+](=O)[O-] → CC(=O)NC1C(=O)NC1c1ccc(Cl)cc1[N+](=O)[O-] + O: nitration of the aromatic ring with nitric acid; -109.7
CC(=O)NC1C(=O)NC1c1ccc(Cl)cc1 + ClCl → CC(=O)NC1C(=O)NC1c1ccc(Cl)cc1Cl + Cl: chlorination of the aromatic ring; -115.7
CC(=O)NC1C(=O)NC1c1ccc(Cl)cc1 + ClCl → CC(=O)NC1C(=O)NC1c1ccc(Cl)c(Cl)c1 + Cl: chlorination of the aromatic ring; -113.9
CC(=O)NC1C(=O)NC1c1ccc(Cl)cc1 + O → CC(=O)O + NC1C(=O)NC1c1ccc(Cl)cc1: hydrolysis of the C(=O)-N bond; 25.3
CSC1CCCC(C(N)=O)C1 + ClCl → CSC1(Cl)CCCC(C(N)=O)C1 + Cl: chlorination of a saturated carbon; -133.6
CSC1CCCC(C(N)=O)C1 + ClCl → CSC1CCCC(Cl)(C(N)=O)C1 + Cl: chlorination of a saturated carbon; -135.3
CSC1CCCC(C(N)=O)C1 + C → CSC1CCCC(C)C1 + NC=O: exchange of groups with methane; 31.7
CSC1CCCC(C(N)=O)C1 + O → CSC1CCCC(C(=O)O)C1 + N: hydrolysis of the C(=O)-N bond; 1.9
CSC1CCCC(C(N)=O)C1 + OO → CS(=O)C1CCCC(C(N)=O)C1 + O: oxidation of the sulfur atom with hydrogen peroxide; -219.3
C#Cc1cc(CN)ccc1OC(C)=O + C → C#C + CC(=O)Oc1ccc(CN)cc1C: exchange of groups with methane; 29.4
C#Cc1cc(CN)ccc1OC(C)=O + O[N+](=O)[O-] → C#Cc1c(OC(C)=O)ccc(CN)c1[N+](=O)[O-] + O: nitration of the aromatic ring with nitric acid; -103.5
C#Cc1cc(CN)ccc1OC(C)=O + ClCl → C#Cc1cc(CN)ccc1OC(=O)CCl + Cl: chlorination of a saturated carbon; -95.9
C#Cc1cc(CN)ccc1OC(C)=O + O[N+](=O)[O-] → C#Cc1cc(CN)c([N+](=O)[O-])cc1OC(C)=O + O: nitration of the aromatic ring with nitric acid; -115.4
C#Cc1cc(CN)ccc1OC(C)=O + ClCl → C#Cc1cc(C(N)Cl)ccc1OC(C)=O + Cl: chlorination of a saturated carbon; -139.8
C#Cc1cc(CN)ccc1OC(C)=O + O → C#Cc1cc(CN)ccc1O + CC(=O)O: hydrolysis of the C(=O)-O bond; -18.9
C#Cc1cc(CN)ccc1OC(C)=O + ClCl → C#Cc1c(OC(C)=O)ccc(CN)c1Cl + Cl: chlorination of the aromatic ring; -119.1
C#Cc1cc(CN)ccc1OC(C)=O + [H][H] → C=Cc1cc(CN)ccc1OC(C)=O: hydrogenation of the C#C bond to C=C; -169.6
COC(=O)c1cccc(C(=O)NCN)c1 + O[N+](=O)[O-] → COC(=O)c1cc(C(=O)NCN)ccc1[N+](=O)[O-] + O: nitration of the aromatic ring with nitric acid; -95.3
COC(=O)c1cccc(C(=O)NCN)c1 + ClCl → COC(=O)c1ccc(Cl)c(C(=O)NCN)c1 + Cl: chlorination of the aromatic ring; -110.3
COC(=O)c1cccc(C(=O)NCN)c1 + C → COC(=O)c1cccc(C)c1 + NCNC=O: exchange of groups with methane; 36.4
COC(=O)c1cccc(C(=O)NCN)c1 + C → COC=O + Cc1cccc(C(=O)NCN)c1: exchange of groups with methane; 41.2
COC(=O)c1cccc(C(=O)NCN)c1 + O → CO + NCNC(=O)c1cccc(C(=O)O)c1: hydrolysis of the C(=O)-O bond; 21.0
COC(=O)c1cccc(C(=O)NCN)c1 + ClCl → NCNC(=O)c1cccc(C(=O)OCCl)c1 + Cl: chlorination of a saturated carbon; -115.6
COC(=O)c1cccc(C(=O)NCN)c1 + O → COC(=O)c1cccc(C(=O)O)c1 + NCN: hydrolysis of the C(=O)-N bond; 26.4
COC(=O)c1cccc(C(=O)NCN)c1 + O[N+](=O)[O-] → COC(=O)c1ccc([N+](=O)[O-])c(C(=O)NCN)c1 + O: nitration of the aromatic ring with nitric acid; -100.7